Computed bond lengths and angles (isolated molecules, atoms numbered as in the SMILES, hydrogens last):

C#CCC(=O)CC(=O)C=C:

bond: length (Å)
C1#C2: 1.205
C2-C3: 1.459
C3-C4: 1.525
C4=O5: 1.207
C4-C6: 1.512
C6-C7: 1.518
C7=O8: 1.216
C7-C9: 1.479
C9=C10: 1.335
C1-H11: 1.062
C3-H12: 1.088
C3-H13: 1.092
C6-H14: 1.091
C6-H15: 1.090
C9-H16: 1.082
C10-H17: 1.080
C10-H18: 1.081

angle: value (degrees)
C1-C2-C3: 178.4
C2-C3-C4: 114.2
C3-C4-O5: 120.3
C3-C4-C6: 118.0
O5-C4-C6: 121.7
C4-C6-C7: 112.0
C6-C7-O8: 121.0
C6-C7-C9: 118.9
O8-C7-C9: 120.1
C7-C9-C10: 124.4

C#CCC(=O)CC(=O)F:

bond: length (Å)
C1#C2: 1.205
C2-C3: 1.459
C3-C4: 1.523
C4=O5: 1.205
C4-C6: 1.517
C6-C7: 1.498
C7=O8: 1.182
C7-F9: 1.345
C1-H10: 1.062
C3-H11: 1.092
C3-H12: 1.088
C6-H13: 1.088
C6-H14: 1.090

angle: value (degrees)
C1-C2-C3: 178.2
C2-C3-C4: 113.9
C3-C4-O5: 120.9
C3-C4-C6: 118.2
O5-C4-C6: 120.9
C4-C6-C7: 112.9
C6-C7-O8: 128.7
C6-C7-F9: 110.4
O8-C7-F9: 120.8